## Reaction enthalpies from bond strengths (computed, isolated molecules, 298.15 K, bond dissociation enthalpies in kcal/mol, from a machine-learned potential, ±0.6 kcal/mol)

CN(C)C1CCCC1C(=O)N=[N+]=[N-] + ammonia, N -> CN(C)C1CCCC1N + [N-]=[N+]=NC=O
Broken: C-C in CN(C)C1CCCC1C(=O)N=[N+]=[N-] 88.6, N-H in ammonia, N 107.2
Formed: C-N in CN(C)C1CCCC1N 85.7, C-H in [N-]=[N+]=NC=O 94.9
ΔH = 195.8 - 180.6 = 15.2 kcal/mol

N#CCF + ammonia, N -> NF + acetonitrile, CC#N
Broken: F-C in N#CCF 98.7, N-H in ammonia, N 107.2
Formed: F-N in NF 69.7, C-H in acetonitrile, CC#N 96.3
ΔH = 205.9 - 166.0 = 39.9 kcal/mol

CC(C)c1ccc(C(C)(C)C)cc1 + hydrogen sulfide, S -> CC(C)S + tert-butylbenzene, CC(C)(C)c1ccccc1
Broken: C-C in CC(C)c1ccc(C(C)(C)C)cc1 101.0, S-H in hydrogen sulfide, S 90.9
Formed: C-S in CC(C)S 73.7, C-H in tert-butylbenzene, CC(C)(C)c1ccccc1 112.9
ΔH = 191.9 - 186.6 = 5.3 kcal/mol

Cc1ccc(C(=O)CCC=O)cc1 + water, O -> formic acid, O=CO + CCC(=O)c1ccc(C)cc1
Broken: C-C in Cc1ccc(C(=O)CCC=O)cc1 84.9, O-H in water, O 118.6
Formed: C-O in formic acid, O=CO 109.2, C-H in CCC(=O)c1ccc(C)cc1 101.7
ΔH = 203.5 - 210.9 = -7.4 kcal/mol